# Conformers (calculated, isolated molecules, atoms numbered as in the SMILES, hydrogens last, from a machine-learned potential, ±0.4 kJ/mol)

## CO[C@H]1[C@H]2NCCC[C@@H]2[C@@H]1C(=O)Nc1nncc2nsnc12

conformer: shape, energy above the lowest (kJ/mol)
1: C1-O2-C3-C4 79°; C9-C10-C11-O12 -96°; C10-C11-N13-C14 -1°; C11-N13-C14-N15 -1°; C3 on C4 equatorial; C10 on C9 equatorial, 0.00
2: C1-O2-C3-C4 179°; C9-C10-C11-O12 -10°; C10-C11-N13-C14 2°; C11-N13-C14-N15 -1°; C3 on C4 equatorial; C10 on C9 equatorial, 1.71
3: C1-O2-C3-C4 -179°; C9-C10-C11-O12 -89°; C10-C11-N13-C14 180°; C11-N13-C14-N15 -133°; C3 on C4 equatorial; C10 on C9 equatorial, 9.40
4: C1-O2-C3-C4 89°; C9-C10-C11-O12 -106°; C10-C11-N13-C14 -17°; C11-N13-C14-N15 -127°; C3 on C4 equatorial; C10 on C9 equatorial, 13.27
5: C1-O2-C3-C4 -178°; C9-C10-C11-O12 -100°; C10-C11-N13-C14 -3°; C11-N13-C14-N15 6°, 16.34

## CO[C@H]1[C@@H]2NCCC[C@H]2[C@H]1C(=O)Nc1nncc2nsnc12

1: C1-O2-C3-C4 -179°; C9-C10-C11-O12 -87°; C10-C11-N13-C14 177°; C11-N13-C14-N15 -131°; C3 on C4 equatorial; C10 on C9 equatorial; hydrogen bond N13-H···O2 1.92 Å, 0.00
2: C1-O2-C3-C4 73°; C9-C10-C11-O12 -79°; C10-C11-N13-C14 -180°; C11-N13-C14-N15 -134°; C3 on C4 equatorial; C10 on C9 equatorial; hydrogen bond N13-H···O2 1.92 Å, 2.52
3: C1-O2-C3-C4 -180°; C9-C10-C11-O12 -86°; C10-C11-N13-C14 177°; C11-N13-C14-N15 -129°; C3 on C4 equatorial; C10 on C9 equatorial; hydrogen bond N13-H···O2 1.91 Å, 5.75
4: C1-O2-C3-C4 65°; C9-C10-C11-O12 -61°; C10-C11-N13-C14 179°; C11-N13-C14-N15 -1°; C3 on C4 equatorial; C10 on C9 equatorial; hydrogen bond N13-H···O2 1.82 Å, 11.71
5: C1-O2-C3-C4 -3°; C9-C10-C11-O12 87°; C10-C11-N13-C14 10°; C11-N13-C14-N15 2°; C3 on C4 equatorial; C10 on C9 equatorial, 17.61

## C[C@H](CS)OC(=O)C[C@H]1CO1

1: C1-C2-C3-S4 71°; C2-C3-S4-H18 72°; C1-C2-O5-C6 -157°; C2-O5-C6-O7 0°; O5-C6-C8-C9 157°, 0.00
2: C1-C2-C3-S4 70°; C2-C3-S4-H18 72°; C1-C2-O5-C6 -158°; C2-O5-C6-O7 -1°; O5-C6-C8-C9 179°, 0.44
3: C1-C2-C3-S4 69°; C2-C3-S4-H18 -75°; C1-C2-O5-C6 -157°; C2-O5-C6-O7 -1°; O5-C6-C8-C9 156°, 1.65
4: C1-C2-C3-S4 -58°; C2-C3-S4-H18 -63°; C1-C2-O5-C6 -81°; C2-O5-C6-O7 -2°; O5-C6-C8-C9 178°, 2.21
5: C1-C2-C3-S4 69°; C2-C3-S4-H18 71°; C1-C2-O5-C6 -156°; C2-O5-C6-O7 0°; O5-C6-C8-C9 -38°, 3.83

## C[C@H](CS)OC(=O)C[C@@H]1CO1

1: C1-C2-C3-S4 -60°; C2-C3-S4-H18 -72°; C1-C2-O5-C6 -159°; C2-O5-C6-O7 5°; O5-C6-C8-C9 40°, 0.00
2: C1-C2-C3-S4 176°; C2-C3-S4-H18 64°; C1-C2-O5-C6 -83°; C2-O5-C6-O7 1°; O5-C6-C8-C9 -153°, 2.86
3: C1-C2-C3-S4 69°; C2-C3-S4-H18 -76°; C1-C2-O5-C6 -158°; C2-O5-C6-O7 4°; O5-C6-C8-C9 105°, 4.33
4: C1-C2-C3-S4 -59°; C2-C3-S4-H18 -62°; C1-C2-O5-C6 -155°; C2-O5-C6-O7 -1°; O5-C6-C8-C9 -175°, 5.49